A distorted molecule, calculated positions (Å) and forces (eV/Å, ±0.009). Atoms in the order of the SMILES, hydrogens last

C=CC/C(=N\COC(C)=O)OC:

Energy above the relaxed shape: 10.941 eV

25
positions, forces
C -3.615 -0.038 -0.579 4.793 -3.688 -9.506
C -2.235 -0.066 -1.679 -9.043 2.707 10.389
C -1.300 0.831 -1.225 5.561 -0.598 2.071
C 0.041 -0.156 -1.364 -5.702 -0.914 20.611
N 0.707 -0.855 -0.336 -4.805 2.368 -0.455
C -0.200 -0.889 0.891 6.180 -3.268 -0.950
O 0.616 -0.716 2.136 -0.720 3.474 -2.545
C 0.939 0.612 2.162 0.551 3.029 0.865
C 2.001 0.697 3.359 -4.463 6.075 0.764
O 0.517 1.642 1.461 1.659 -5.626 3.064
O 0.528 -0.037 -2.340 10.476 -0.653 -18.186
C 1.854 -1.025 -2.469 4.341 9.167 -1.148
H -3.340 0.535 0.148 0.380 3.202 4.677
H -4.398 -0.620 -1.023 -0.611 0.129 0.944
H -2.526 -0.693 -2.332 -0.560 -3.952 -5.373
H -1.197 1.414 -0.213 -1.066 -1.646 -1.616
H -1.134 1.515 -1.971 0.870 2.022 -1.763
H -0.308 -1.908 1.017 -1.643 -1.997 0.101
H -0.982 -0.291 0.956 -3.476 2.496 -0.044
H 2.376 1.866 3.379 -1.548 -2.488 0.476
H 1.603 0.363 4.379 0.670 0.366 -1.787
H 2.865 0.351 3.063 4.158 -3.059 -1.317
H 2.705 -0.536 -1.669 -2.913 -1.898 -2.074
H 1.633 -1.969 -2.441 -1.671 -5.035 0.989
H 2.306 -0.768 -3.520 -1.419 -0.216 1.817